Conformers (calculated, gas phase, atoms numbered as in the SMILES, hydrogens last, machine-learned potential, ±0.4 kJ/mol)

**Cc1c(CN)cccc1S(N)(=O)=O**

conformer	shape	ΔE (kJ/mol)
1	C2-C3-C4-N5 -74°; C3-C4-N5-H19 -177°; C8-C9-S10-N11 -115°; C9-S10-N11-H24 -133°	0.00
2	C2-C3-C4-N5 -67°; C3-C4-N5-H19 -62°; C8-C9-S10-N11 -122°; C9-S10-N11-H24 109°	0.61
3	C2-C3-C4-N5 -71°; C3-C4-N5-H19 -56°; C8-C9-S10-N11 -121°; C9-S10-N11-H24 -130°	0.70
4	C2-C3-C4-N5 -171°; C3-C4-N5-H19 71°; C8-C9-S10-N11 -121°; C9-S10-N11-H24 -136°	1.63
5	C2-C3-C4-N5 -172°; C3-C4-N5-H19 -172°; C8-C9-S10-N11 113°; C9-S10-N11-H24 -98°	1.88

**CC/C=C/OCC(C)C**

conformer	shape	ΔE (kJ/mol)
1	C1-C2-C3-C4 -118°; C3-C4-O5-C6 0°; C4-O5-C6-C7 180°; O5-C6-C7-C8 175°	0.00
2	C1-C2-C3-C4 -118°; C3-C4-O5-C6 0°; C4-O5-C6-C7 180°; O5-C6-C7-C8 -62°	1.40
3	C1-C2-C3-C4 -120°; C3-C4-O5-C6 -1°; C4-O5-C6-C7 -80°; O5-C6-C7-C8 -59°	4.91
4	C1-C2-C3-C4 -115°; C3-C4-O5-C6 0°; C4-O5-C6-C7 81°; O5-C6-C7-C8 -178°	5.09
5	C1-C2-C3-C4 -121°; C3-C4-O5-C6 -157°; C4-O5-C6-C7 74°; O5-C6-C7-C8 58°	7.77

**CC/C=C\OCC(C)C**

conformer	shape	ΔE (kJ/mol)
1	C1-C2-C3-C4 -123°; C3-C4-O5-C6 155°; C4-O5-C6-C7 -71°; O5-C6-C7-C8 -56°	0.00
2	C1-C2-C3-C4 118°; C3-C4-O5-C6 -150°; C4-O5-C6-C7 73°; O5-C6-C7-C8 58°	0.05
3	C1-C2-C3-C4 -111°; C3-C4-O5-C6 -156°; C4-O5-C6-C7 72°; O5-C6-C7-C8 57°	0.44
4	C1-C2-C3-C4 -117°; C3-C4-O5-C6 168°; C4-O5-C6-C7 177°; O5-C6-C7-C8 -176°	1.10
5	C1-C2-C3-C4 -119°; C3-C4-O5-C6 -164°; C4-O5-C6-C7 -179°; O5-C6-C7-C8 177°	1.36